# Conformers of C=C[C@H](C)OC(=O)CC1CC1, calculated (gas phase, atoms numbered as in the SMILES, hydrogens last, ±0.1 kcal/mol)

| conformer | shape | ΔE (kcal/mol) |
| --- | --- | --- |
| 1 | C1-C2-C3-C4 122°; C2-C3-O5-C6 -154°; C3-O5-C6-O7 0°; O5-C6-C8-C9 172°; C6-C8-C9-C10 -157° | 0.00 |
| 2 | C1-C2-C3-C4 -117°; C2-C3-O5-C6 -154°; C3-O5-C6-O7 -1°; O5-C6-C8-C9 172°; C6-C8-C9-C10 -157° | 0.03 |
| 3 | C1-C2-C3-C4 121°; C2-C3-O5-C6 -154°; C3-O5-C6-O7 2°; O5-C6-C8-C9 -150°; C6-C8-C9-C10 157° | 0.05 |
| 4 | C1-C2-C3-C4 -116°; C2-C3-O5-C6 -158°; C3-O5-C6-O7 1°; O5-C6-C8-C9 -174°; C6-C8-C9-C10 87° | 0.06 |
| 5 | C1-C2-C3-C4 -115°; C2-C3-O5-C6 -155°; C3-O5-C6-O7 -1°; O5-C6-C8-C9 -64°; C6-C8-C9-C10 -148° | 0.09 |